A distorted molecule: calculated positions (Å), displacements from the relaxed shape (Å), forces (kJ/mol/Å, ±0.9) and work on the way back, half of force times distance (kJ/mol); atoms in the order of the SMILES, hydrogens last

## C[S@](=O)[C@@H]1C(=O)N[C@H]1CCl

atom x y z dx dy dz Fx Fy Fz work
C1 -1.552 -1.705 1.518 0.123 0.014 0.011 -802.0 -126.1 224.8 49.0
S2 -0.752 -1.687 0.153 -0.081 0.045 0.131 661.3 -129.8 -540.7 65.1
O3 0.502 -2.561 0.393 0.016 0.064 0.133 -194.6 49.1 -50.6 3.4
C4 0.098 -0.031 0.266 0.154 0.022 0.027 -173.8 -117.8 276.7 10.9
C5 -1.020 0.921 -0.016 0.062 -0.139 0.049 -260.1 602.7 108.2 47.3
O6 -2.093 1.398 0.516 0.043 0.005 0.110 386.5 -294.2 -211.3 4.0
N7 -0.220 1.560 -1.037 0.112 0.061 0.078 -171.0 10.7 121.1 4.5
C8 0.798 0.582 -0.931 0.083 0.099 0.061 -70.8 -486.9 -363.2 38.1
C9 2.214 0.848 -0.819 0.124 -0.171 -0.119 -664.0 1406.0 39.3 163.7
Cl10 2.646 1.953 -2.130 -0.041 0.004 -0.031 71.9 -64.0 -67.8 0.6
H11 -2.401 -0.903 1.475 -0.012 -0.004 0.038 135.7 -127.3 17.9 0.2
H12 -2.098 -2.789 1.628 0.087 -0.112 0.072 137.7 253.7 -32.8 9.4
H13 -0.942 -1.547 2.286 0.074 0.052 -0.080 226.1 52.2 338.2 3.8
H14 0.525 -0.031 1.348 0.064 -0.041 0.153 -39.6 17.2 -196.4 16.6
H15 -0.532 2.013 -1.888 -0.027 -0.188 -0.072 11.0 -3.9 25.4 0.7
H16 0.705 -0.167 -1.930 -0.036 0.044 -0.097 22.2 129.0 233.0 8.9
H17 2.227 1.836 0.150 0.153 0.140 -0.001 17.0 -312.1 -208.2 20.4
H18 2.729 0.183 -0.524 -0.059 -0.023 -0.003 706.5 -858.4 286.4 11.4

Sum of the work: 458.1 kJ/mol. Energy above the relaxed shape: 468.8 kJ/mol